Bonds broken and formed, computed (isolated molecules, 298.15 K, bond dissociation enthalpies in kJ/mol, ±2 kJ/mol)

CCCNS(=O)(=O)CC(N)=O + chloromethane, CCl -> methane, C + NC(=O)CS(=O)(=O)NCCCCl
Broken: H-C in CCCNS(=O)(=O)CC(N)=O 419.1, C-Cl in chloromethane, CCl 349.7
Formed: H-C in methane, C 438.0, C-Cl in NC(=O)CS(=O)(=O)NCCCCl 346.5
ΔH = 768.8 - 784.5 = -15.7 kJ/mol

CCCNS(=O)(=O)CCc1ccccc1 + methane, C -> butane, CCCC + NS(=O)(=O)CCc1ccccc1
Broken: C-N in CCCNS(=O)(=O)CCc1ccccc1 381.4, C-H in methane, C 438.0
Formed: C-C in butane, CCCC 373.9, N-H in NS(=O)(=O)CCc1ccccc1 445.5
ΔH = 819.4 - 819.4 = 0.0 kJ/mol

CCCNS(=O)(=O)CO + bromine, BrBr -> hydrogen bromide, Br + CC(Br)CNS(=O)(=O)CO
Broken: H-C in CCCNS(=O)(=O)CO 415.5, Br-Br in bromine, BrBr 192.5
Formed: H-Br in hydrogen bromide, Br 364.7, C-Br in CC(Br)CNS(=O)(=O)CO 301.6
ΔH = 608.0 - 666.3 = -58.3 kJ/mol